## Conformers, calculated (gas phase, atoms numbered as in the SMILES, hydrogens last, from a machine-learned potential, ±0.004 eV)

### N[C@@H]1C[C@H](C(=O)Nc2ncccn2)Cc2cc3ccccc3cc21

conformer: shape, relative energy (eV)
1: H25-N1-C2-C3 63°; C3-C4-C5-O6 -103°; C4-C5-N7-C8 6°; C5-N7-C8-N9 178°, 0.000
2: H25-N1-C2-C3 62°; C3-C4-C5-O6 -19°; C4-C5-N7-C8 -7°; C5-N7-C8-N9 2°, 0.015
3: H25-N1-C2-C3 -170°; C3-C4-C5-O6 -104°; C4-C5-N7-C8 5°; C5-N7-C8-N9 0°, 0.037
4: H25-N1-C2-C3 -173°; C3-C4-C5-O6 -19°; C4-C5-N7-C8 -6°; C5-N7-C8-N9 -179°, 0.064
5: H25-N1-C2-C3 -175°; C3-C4-C5-O6 -103°; C4-C5-N7-C8 6°; C5-N7-C8-N9 -3°, 0.089

### CC#CCC(=O)[C@@H](O)c1ccc(N)cc1

1: C3-C4-C5-O6 131°; C4-C5-C7-O8 178°; C5-C7-O8-H22 0°; C5-C7-C9-C10 -78°; C11-C12-N13-H25 -156°; hydrogen bond O8-H···O6 1.98 Å, 0.000
2: C3-C4-C5-O6 130°; C4-C5-C7-O8 178°; C5-C7-O8-H22 -1°; C5-C7-C9-C10 98°; C11-C12-N13-H25 156°; hydrogen bond O8-H···O6 1.98 Å, 0.000
3: C3-C4-C5-O6 129°; C4-C5-C7-O8 177°; C5-C7-O8-H22 1°; C5-C7-C9-C10 -83°; C11-C12-N13-H25 -157°; hydrogen bond O8-H···O6 1.97 Å, 0.001
4: C3-C4-C5-O6 135°; C4-C5-C7-O8 179°; C5-C7-O8-H22 0°; C5-C7-C9-C10 102°; C11-C12-N13-H25 156°; hydrogen bond O8-H···O6 1.98 Å, 0.002
5: C3-C4-C5-O6 15°; C4-C5-C7-O8 -177°; C5-C7-O8-H22 -7°; C5-C7-C9-C10 103°; C11-C12-N13-H25 156°; hydrogen bond O8-H···O6 1.98 Å, 0.057

### C=CN[C@@H](C=C)c1ccc(C(F)(F)F)cc1

1: C1-C2-N3-C4 16°; C2-N3-C4-C5 155°; N3-C4-C5-C6 118°; N3-C4-C7-C8 156°; C9-C10-C11-F12 -169°, 0.000
2: C1-C2-N3-C4 -18°; C2-N3-C4-C5 83°; N3-C4-C5-C6 6°; N3-C4-C7-C8 114°; C9-C10-C11-F12 -7°, 0.010
3: C1-C2-N3-C4 -18°; C2-N3-C4-C5 84°; N3-C4-C5-C6 5°; N3-C4-C7-C8 -71°; C9-C10-C11-F12 -128°, 0.010
4: C1-C2-N3-C4 -146°; C2-N3-C4-C5 173°; N3-C4-C5-C6 -120°; N3-C4-C7-C8 149°; C9-C10-C11-F12 -87°, 0.042
5: C1-C2-N3-C4 -14°; C2-N3-C4-C5 170°; N3-C4-C5-C6 -10°; N3-C4-C7-C8 -59°; C9-C10-C11-F12 120°, 0.057

### C(=N/Cc1cccs1)/c1cccs1

1: C1-N2-C3-C4 91°; N2-C3-C4-C5 8°; N2-C1-C9-C10 -25°, 0.000
2: C1-N2-C3-C4 94°; N2-C3-C4-C5 5°; N2-C1-C9-C10 -31°, 0.001
3: C1-N2-C3-C4 97°; N2-C3-C4-C5 -152°; N2-C1-C9-C10 -31°, 0.009

### C(=N\Cc1cccs1)/c1cccs1

1: C1-N2-C3-C4 122°; N2-C3-C4-C5 -131°; N2-C1-C9-C10 -179°, 0.000
2: C1-N2-C3-C4 119°; N2-C3-C4-C5 107°; N2-C1-C9-C10 -178°, 0.008
3: C1-N2-C3-C4 116°; N2-C3-C4-C5 59°; N2-C1-C9-C10 -180°, 0.029
4: C1-N2-C3-C4 -117°; N2-C3-C4-C5 17°; N2-C1-C9-C10 -2°, 0.079
5: C1-N2-C3-C4 179°; N2-C3-C4-C5 0°; N2-C1-C9-C10 -180°, 0.082

### CCOc1cccc(CSc2ccncc2)c1SC

1: C1-C2-O3-C4 180°; C2-O3-C4-C5 1°; C7-C8-C9-S10 94°; C8-C9-S10-C11 172°; C9-S10-C11-C12 4°, 0.000
2: C1-C2-O3-C4 -179°; C2-O3-C4-C5 -3°; C7-C8-C9-S10 -100°; C8-C9-S10-C11 65°; C9-S10-C11-C12 83°, 0.005
3: C1-C2-O3-C4 177°; C2-O3-C4-C5 4°; C7-C8-C9-S10 101°; C8-C9-S10-C11 -64°; C9-S10-C11-C12 114°, 0.006
4: C1-C2-O3-C4 -179°; C2-O3-C4-C5 -1°; C7-C8-C9-S10 102°; C8-C9-S10-C11 -60°; C9-S10-C11-C12 102°, 0.016
5: C1-C2-O3-C4 174°; C2-O3-C4-C5 93°; C7-C8-C9-S10 102°; C8-C9-S10-C11 -64°; C9-S10-C11-C12 123°, 0.065